## Bonds broken and formed, calculated (isolated molecules, 298.15 K, bond dissociation enthalpies in kcal/mol, from a machine-learned potential, ±0.5 kcal/mol)

CCC(=O)N(C)CC(C)=O + ClCl → Cl + CC(=O)CN(C)C(=O)C(C)Cl
Broken: H-C in CCC(=O)N(C)CC(C)=O 94.4, Cl-Cl in ClCl 57.8
Formed: H-Cl in Cl 103.0, C-Cl in CC(=O)CN(C)C(=O)C(C)Cl 77.2
ΔH = 152.2 - 180.2 = -28.0 kcal/mol